Enthalpies of isomers, computed (isolated molecules, 298.15 K, from a machine-learned potential, ±1 kJ/mol)

C8H13NO5

{"isomer": "COC(=O)[C@H]1CCC[C@@H](O[N+](=O)[O-])C1", "delta_h_relative_to_the_lowest_isomer_listed_kj_per_mol": 1}
{"isomer": "COC(=O)[C@H]1CCC[C@H](O[N+](=O)[O-])C1", "delta_h_relative_to_the_lowest_isomer_listed_kj_per_mol": 0}

C15H26F3N5O

{"isomer": "CC(C)(C)CC(C)(C)[C@]1(C(F)(F)F)CCNc2n[nH]nc2[C@@H]1NO", "delta_h_relative_to_the_lowest_isomer_listed_kj_per_mol": 1}
{"isomer": "CC(C)(C)CC(C)(C)[C@]1(C(F)(F)F)CCNc2n[nH]nc2[C@H]1NO", "delta_h_relative_to_the_lowest_isomer_listed_kj_per_mol": 0}

C9H16F2O

{"isomer": "CCO[C@@H]1CC[C@H](C(F)F)CC1", "delta_h_relative_to_the_lowest_isomer_listed_kj_per_mol": 1}
{"isomer": "CCO[C@@H]1CC[C@@H](C(F)F)CC1", "delta_h_relative_to_the_lowest_isomer_listed_kj_per_mol": 0}

C10H9NO4

{"isomer": "O=C(/C=C\\[C@H](O)c1ccccc1)[N+](=O)[O-]", "delta_h_relative_to_the_lowest_isomer_listed_kj_per_mol": 7}
{"isomer": "O=C(/C=C/[C@H](O)c1ccccc1)[N+](=O)[O-]", "delta_h_relative_to_the_lowest_isomer_listed_kj_per_mol": 0}

C13H19Br

{"isomer": "C#C[C@]1(Br)C[C@H]2CCC[C@]2(C)C[C@H]1C", "delta_h_relative_to_the_lowest_isomer_listed_kj_per_mol": 32}
{"isomer": "C#C[C@]1(Br)C[C@H]2CCC[C@@]2(C)C[C@H]1C", "delta_h_relative_to_the_lowest_isomer_listed_kj_per_mol": 13}
{"isomer": "C#C[C@]1(Br)C[C@H]2CCC[C@]2(C)C[C@@H]1C", "delta_h_relative_to_the_lowest_isomer_listed_kj_per_mol": 9}
{"isomer": "C#C[C@]1(Br)C[C@H]2CCC[C@@]2(C)C[C@@H]1C", "delta_h_relative_to_the_lowest_isomer_listed_kj_per_mol": 0}

C3H9BS

{"isomer": "CCBCS", "delta_h_relative_to_the_lowest_isomer_listed_kj_per_mol": 51}
{"isomer": "CB(C)CS", "delta_h_relative_to_the_lowest_isomer_listed_kj_per_mol": 0}